## Deprotonation enthalpies (computed, gas phase, 298.15 K, ±0.5 kcal/mol)

### C=Cc1cc(C(C)=O)n[nH]1

ion formed	atom	deprotonation enthalpy (kcal/mol)
C=Cc1cc(C(C)=O)n[n-]1	N	337.4
C=Cc1cc(C([CH2-])=O)n[nH]1	C	366.4

### NCc1nc[nH]n1

ion formed	atom	deprotonation enthalpy (kcal/mol)
NCc1nc[n-]n1	N	341.6
[NH-]Cc1nc[nH]n1	N	396.3

### CON1CCC(C(C)=O)C1

ion formed	atom	deprotonation enthalpy (kcal/mol)
[CH2-]C(=O)C1CCN(OC)C1	C	362.2
CON1CC[C-](C(C)=O)C1	C	364.2